Bond lengths and angles, calculated (gas phase, atoms numbered as in the SMILES, hydrogens last)

COC(=O)[C@@](Oc1nnno1)(c1cc(O)ncc1Br)S(C)(=O)=O

bond: length (Å)
C1-O2: 1.438
O2-C3: 1.321
C3=O4: 1.200
C3-C5: 1.542
C5-O6: 1.430
O6-C7: 1.322
C7:N8: 1.297
N8:N9: 1.374
N9:N10: 1.247
N10:O11: 1.435
C5-C12: 1.513
C12:C13: 1.381
C13:C14: 1.398
C14-O15: 1.343
C14:N16: 1.319
N16:C17: 1.337
C17:C18: 1.380
C18-Br19: 1.886
C5-S20: 1.857
S20-C21: 1.764
S20=O22: 1.431
S20=O23: 1.429
O11:C7: 1.319
C18:C12: 1.404

angle: value (degrees)
C1-O2-C3: 114.4
O2-C3-O4: 126.4
O2-C3-C5: 110.4
O4-C3-C5: 123.1
C3-C5-O6: 104.5
C3-C5-C12: 112.4
C3-C5-S20: 106.3
O6-C5-C12: 115.2
O6-C5-S20: 104.1
C12-C5-S20: 113.4
C5-O6-C7: 121.0
O6-C7-N8: 131.3
O6-C7-O11: 114.0
N8-C7-O11: 114.6

COC(=O)[C@@H](S)S[C@@H]1CCC[C@H](C(=O)Nc2ccccn2)SC1

bond: length (Å)
C1-O2: 1.435
O2-C3: 1.331
C3=O4: 1.207
C3-C5: 1.513
C5-S6: 1.806
C5-S7: 1.824
S7-C8: 1.818
C8-C9: 1.532
C9-C10: 1.534
C10-C11: 1.529
C11-C12: 1.519
C12-C13: 1.534
C13=O14: 1.215
C13-N15: 1.364
N15-C16: 1.398
C16:C17: 1.397
C17:C18: 1.386
C18:C19: 1.390
C19:C20: 1.387
C20:N21: 1.334
C12-S22: 1.823
S22-C23: 1.807
C23-C8: 1.527
N21:C16: 1.333

angle: value (degrees)
C1-O2-C3: 114.7
O2-C3-O4: 124.3
O2-C3-C5: 110.8
O4-C3-C5: 124.8
C3-C5-S6: 111.3
C3-C5-S7: 109.9
S6-C5-S7: 116.2
C5-S7-C8: 103.5
S7-C8-C9: 105.8
S7-C8-C23: 112.8
C9-C8-C23: 114.4
C8-C9-C10: 115.5
C9-C10-C11: 114.9
C10-C11-C12: 115.6

COC(=O)[C@@H](SC)[Si@@](CCN)(CC(F)F)c1nnns1

bond: length (Å)
C1-O2: 1.434
O2-C3: 1.345
C3=O4: 1.204
C3-C5: 1.509
C5-S6: 1.799
S6-C7: 1.801
C5-Si8: 1.909
Si8-C9: 1.865
C9-C10: 1.524
C10-N11: 1.467
Si8-C12: 1.878
C12-C13: 1.501
C13-F14: 1.362
C13-F15: 1.371
Si8-C16: 1.880
C16:N17: 1.321
N17:N18: 1.362
N18:N19: 1.279
N19:S20: 1.668
S20:C16: 1.696

angle: value (degrees)
C1-O2-C3: 114.5
O2-C3-O4: 123.4
O2-C3-C5: 110.2
O4-C3-C5: 126.3
C3-C5-S6: 113.0
C3-C5-Si8: 109.0
S6-C5-Si8: 112.7
C5-S6-C7: 98.9
C5-Si8-C9: 111.7
C5-Si8-C12: 105.6
C5-Si8-C16: 106.3
C9-Si8-C12: 111.2
C9-Si8-C16: 115.7
C12-Si8-C16: 105.7